Calculated positions (Å) and forces (eV/Å, ±0.009), a distorted molecule. Atoms in the order of the SMILES, hydrogens last

CC(=O)OC/C(=N\O)N(C)C

Energy above the relaxed shape: 0.229 eV

C1: at (1.429, 1.567, 2.410); force (0.017, 0.005, -0.004)
C2: at (0.178, 1.298, 1.632); force (-0.009, 0.025, 0.007)
O3: at (-0.455, 2.108, 1.010); force (0.005, 0.001, -0.001)
O4: at (-0.162, -0.008, 1.708); force (-0.008, -0.012, 0.019)
C5: at (-1.273, -0.374, 0.889); force (-0.012, 0.003, -0.002)
C6: at (-0.934, -0.319, -0.580); force (-0.494, 0.101, 0.163)
N7: at (-1.812, -0.115, -1.493); force (-0.533, 0.134, -0.500)
O8: at (-3.135, 0.099, -0.990); force (3.669, -1.531, 4.935)
N9: at (0.400, -0.432, -0.951); force (-0.081, 0.006, -0.031)
C10: at (0.674, -0.160, -2.351); force (0.008, -0.032, -0.046)
C11: at (1.071, -1.638, -0.482); force (-0.015, -0.009, -0.011)
H12: at (1.602, 2.636, 2.458); force (-0.006, -0.015, -0.001)
H13: at (2.264, 1.081, 1.907); force (-0.004, 0.006, 0.006)
H14: at (1.351, 1.146, 3.410); force (-0.003, -0.003, 0.001)
H15: at (-1.540, -1.383, 1.194); force (0.007, -0.005, 0.004)
H16: at (-2.112, 0.290, 1.069); force (-0.022, -0.008, -0.019)
H17: at (-3.610, 0.317, -1.698); force (-2.539, 1.295, -4.558)
H18: at (0.255, 0.803, -2.621); force (-0.005, 0.009, -0.004)
H19: at (1.754, -0.140, -2.484); force (0.008, 0.000, 0.004)
H20: at (0.245, -0.920, -3.014); force (0.010, 0.024, 0.022)
H21: at (2.144, -1.516, -0.616); force (0.003, 0.004, 0.002)
H22: at (0.749, -2.522, -1.046); force (0.001, 0.000, 0.006)
H23: at (0.874, -1.797, 0.573); force (0.000, 0.003, 0.011)